Electron affinities of radicals, computed (isolated molecules, 298.15 K, ±0.5 kcal/mol)

| radical | anion | electron affinity (kcal/mol) |
| --- | --- | --- |
| CC#C[CH]C(=O)OC(C)C | CC#C[CH-]C(=O)OC(C)C | 41.7 |
| COC(=O)[CH]OC=CS(C)=O | COC(=O)[CH-]OC=CS(C)=O | 48.4 |
| [CH2]S(=O)C=COCC(=O)OC | [CH2-]S(=O)C=COCC(=O)OC | 45.4 |